# Bond strengths, computed (isolated molecules, 298.15 K, ±2 kJ/mol)

## CC(=O)CCC(=NO)C1CO1

| bond | radicals formed | bond dissociation enthalpy (kJ/mol) |
| --- | --- | --- |
| N-O | CC(=O)CCC(=[N])C1CO1 + hydroxyl radical ([OH]) | 260 |
| C-C | [CH2]C(C)=O + [CH2]C(=NO)C1CO1 | 303 |
| O-H | CC(=O)CCC(=N[O])C1CO1 + hydrogen atom ([H]) | 356 |
| C-C | methyl radical ([CH3]) + O=[C]CCC(=NO)C1CO1 | 358 |
| C-C | acetyl radical (C[C]=O) + [CH2]CC(=NO)C1CO1 | 360 |
| C-H | CC(=O)C[CH]C(=NO)C1CO1 + hydrogen atom ([H]) | 369 |
| C-H | CC(=O)[CH]CC(=NO)C1CO1 + hydrogen atom ([H]) | 393 |
| C-H | CC(=O)CCC(=NO)[C]1CO1 + hydrogen atom ([H]) | 401 |
| C-H | [CH2]C(=O)CCC(=NO)C1CO1 + hydrogen atom ([H]) | 404 |
| C-C | [CH2]CC(C)=O + ON=[C]C1CO1 | 420 |
| C-C | CC(=O)CC[C]=NO + [CH]1CO1 | 429 |
| C-H | CC(=O)CCC(=NO)C1[CH]O1 + hydrogen atom ([H]) | 436 |

## C=CCNC(=O)CC(C)C

| bond | radicals formed | bond dissociation enthalpy (kJ/mol) |
| --- | --- | --- |
| C-H | C=C[CH]NC(=O)CC(C)C + hydrogen atom ([H]) | 332 |
| C-N | allyl radical ([CH2]C=C) + CC(C)CC([NH])=O | 340 |
| C-C | [CH2]C(=O)NCC=C + isopropyl radical (C[CH]C) | 357 |
| C-C | C=CCN[C]=O + [CH2]C(C)C | 370 |
| C-C | C=CCNC(=O)C[CH]C + methyl radical ([CH3]) | 372 |
| C-C | vinyl radical ([CH]=C) + [CH2]NC(=O)CC(C)C | 392 |
| C-H | C=CCNC(=O)[CH]C(C)C + hydrogen atom ([H]) | 397 |
| C-N | C=CC[NH] + CC(C)C[C]=O | 406 |
| C-H | C=CCNC(=O)C[C](C)C + hydrogen atom ([H]) | 406 |
| C-H | [CH2]C(C)CC(=O)NCC=C + hydrogen atom ([H]) | 426 |
| N-H | C=CC[N]C(=O)CC(C)C + hydrogen atom ([H]) | 455 |
| C-H | C=[C]CNC(=O)CC(C)C + hydrogen atom ([H]) | 457 |
| C-H | [CH]=CCNC(=O)CC(C)C + hydrogen atom ([H]) | 464 |

## CSCN(C)C(=O)Cc1ccc(C#N)cc1

| bond | radicals formed | bond dissociation enthalpy (kJ/mol) |
| --- | --- | --- |
| C-S | C[S] + [CH2]N(C)C(=O)Cc1ccc(C#N)cc1 | 281 |
| C-C | CSCN(C)[C]=O + [CH2]c1ccc(C#N)cc1 | 305 |
| C-S | methyl radical ([CH3]) + CN(C[S])C(=O)Cc1ccc(C#N)cc1 | 314 |
| C-N | [CH2]SC + C[N]C(=O)Cc1ccc(C#N)cc1 | 352 |
| C-H | CSCN(C)C(=O)[CH]c1ccc(C#N)cc1 + hydrogen atom ([H]) | 361 |
| C-N | CSC[N]C(=O)Cc1ccc(C#N)cc1 + methyl radical ([CH3]) | 369 |
| C-H | CS[CH]N(C)C(=O)Cc1ccc(C#N)cc1 + hydrogen atom ([H]) | 387 |
| C-N | C[N]CSC + N#Cc1ccc(C[C]=O)cc1 | 389 |
| C-H | [CH2]N(CSC)C(=O)Cc1ccc(C#N)cc1 + hydrogen atom ([H]) | 392 |
| C-H | [CH2]SCN(C)C(=O)Cc1ccc(C#N)cc1 + hydrogen atom ([H]) | 396 |
| C-C | [CH2]C(=O)N(C)CSC + N#Cc1cc[c]cc1 | 421 |
| C-H | CSCN(C)C(=O)Cc1[c]cc(C#N)cc1 + hydrogen atom ([H]) | 478 |
| C-H | CSCN(C)C(=O)Cc1c[c]c(C#N)cc1 + hydrogen atom ([H]) | 479 |
| C-C | CSCN(C)C(=O)Cc1cc[c]cc1 + [C]#N | 560 |

## CSC1CCC(=O)C(SC)C1

| bond | radicals formed | bond dissociation enthalpy (kJ/mol) |
| --- | --- | --- |
| C-S | CSC1C[CH]C(=O)CC1 + C[S] | 274 |
| C-S | methyl radical ([CH3]) + CSC1CC([S])CCC1=O | 304 |
| C-S | C[S] + CSC1C[CH]CCC1=O | 304 |
| C-S | CSC1CCC(=O)C([S])C1 + methyl radical ([CH3]) | 316 |
| C-H | CS[C]1CC(SC)CCC1=O + hydrogen atom ([H]) | 351 |
| C-H | CS[C]1CCC(=O)C(SC)C1 + hydrogen atom ([H]) | 387 |
| C-H | CSC1C[CH]C(=O)C(SC)C1 + hydrogen atom ([H]) | 387 |
| C-H | [CH2]SC1CCC(=O)C(SC)C1 + hydrogen atom ([H]) | 392 |
| C-H | [CH2]SC1CC(SC)CCC1=O + hydrogen atom ([H]) | 396 |
| C-H | CSC1[CH]C(SC)C(=O)CC1 + hydrogen atom ([H]) | 412 |
| C-H | CSC1[CH]CC(=O)C(SC)C1 + hydrogen atom ([H]) | 416 |

## CC#CCC(C(=O)O)c1cccs1

| bond | radicals formed | bond dissociation enthalpy (kJ/mol) |
| --- | --- | --- |
| C-C | [CH2]C#CC + O=C(O)[CH]c1cccs1 | 237 |
| C-C | CC#CC[CH]c1cccs1 + O=[C]O | 320 |
| C-H | CC#CC[C](C(=O)O)c1cccs1 + hydrogen atom ([H]) | 333 |
| C-H | CC#C[CH]C(C(=O)O)c1cccs1 + hydrogen atom ([H]) | 376 |
| C-H | [CH2]C#CCC(C(=O)O)c1cccs1 + hydrogen atom ([H]) | 381 |
| C-C | CC#CC[CH]C(=O)O + [c]1cccs1 | 421 |
| C-O | CC#CCC([C]=O)c1cccs1 + hydroxyl radical ([OH]) | 456 |
| O-H | CC#CCC(C([O])=O)c1cccs1 + hydrogen atom ([H]) | 459 |
| C-H | CC#CCC(C(=O)O)c1c[c]cs1 + hydrogen atom ([H]) | 483 |
| C-H | CC#CCC(C(=O)O)c1[c]ccs1 + hydrogen atom ([H]) | 484 |
| C-H | CC#CCC(C(=O)O)c1cc[c]s1 + hydrogen atom ([H]) | 493 |
| C-C | [C]#CC + [CH2]C(C(=O)O)c1cccs1 | 525 |
| C-C | methyl radical ([CH3]) + [C]#CCC(C(=O)O)c1cccs1 | 526 |

## C=CC(OCC=CS(C)=O)c1ccc(N)cc1

| bond | radicals formed | bond dissociation enthalpy (kJ/mol) |
| --- | --- | --- |
| C-S | C=CC(OCC=C[S]=O)c1ccc(N)cc1 + methyl radical ([CH3]) | 214 |
| C-O | C=C[CH]c1ccc(N)cc1 + CS(=O)C=CC[O] | 273 |
| C-S | [CH]=CCOC(C=C)c1ccc(N)cc1 + C[S]=O | 277 |
| C-O | C=CC([O])c1ccc(N)cc1 + [CH2]C=CS(C)=O | 303 |
| C-H | C=C[C](OCC=CS(C)=O)c1ccc(N)cc1 + hydrogen atom ([H]) | 320 |
| C-H | C=CC(O[CH]C=CS(C)=O)c1ccc(N)cc1 + hydrogen atom ([H]) | 336 |
| C-C | C=C[CH]OCC=CS(C)=O + Nc1cc[c]cc1 | 362 |
| C-C | vinyl radical ([CH]=C) + CS(=O)C=CCO[CH]c1ccc(N)cc1 | 373 |
| N-H | C=CC(OCC=CS(C)=O)c1ccc([NH])cc1 + hydrogen atom ([H]) | 381 |
| C-C | [CH2]OC(C=C)c1ccc(N)cc1 + [CH]=CS(C)=O | 414 |
| C-H | [CH2]S(=O)C=CCOC(C=C)c1ccc(N)cc1 + hydrogen atom ([H]) | 427 |
| C-N | C=CC(OCC=CS(C)=O)c1cc[c]cc1 + amino radical ([NH2]) | 438 |
| C-H | C=[C]C(OCC=CS(C)=O)c1ccc(N)cc1 + hydrogen atom ([H]) | 457 |
| C-H | C=CC(OCC=[C]S(C)=O)c1ccc(N)cc1 + hydrogen atom ([H]) | 466 |
| C-H | [CH]=CC(OCC=CS(C)=O)c1ccc(N)cc1 + hydrogen atom ([H]) | 467 |
| C-H | C=CC(OC[C]=CS(C)=O)c1ccc(N)cc1 + hydrogen atom ([H]) | 471 |
| C-H | C=CC(OCC=CS(C)=O)c1[c]cc(N)cc1 + hydrogen atom ([H]) | 471 |
| C-H | C=CC(OCC=CS(C)=O)c1c[c]c(N)cc1 + hydrogen atom ([H]) | 474 |

## CC(=O)Nc1cc(C(C)C)[nH]n1

| bond | radicals formed | bond dissociation enthalpy (kJ/mol) |
| --- | --- | --- |
| C-C | C[CH]c1cc(NC(C)=O)n[nH]1 + methyl radical ([CH3]) | 320 |
| C-N | acetyl radical (C[C]=O) + CC(C)c1cc([NH])n[nH]1 | 353 |
| C-C | methyl radical ([CH3]) + CC(C)c1cc(N[C]=O)n[nH]1 | 371 |
| C-H | C[C](C)c1cc(NC(C)=O)n[nH]1 + hydrogen atom ([H]) | 371 |
| N-H | CC(=O)NC1=N[N]C(C(C)C)=C1 + hydrogen atom ([H]) | 403 |
| C-H | [CH2]C(=O)Nc1cc(C(C)C)[nH]n1 + hydrogen atom ([H]) | 410 |
| N-H | CC(=O)[N]c1cc(C(C)C)[nH]n1 + hydrogen atom ([H]) | 410 |
| C-H | [CH2]C(C)c1cc(NC(C)=O)n[nH]1 + hydrogen atom ([H]) | 425 |
| C-C | CC(=O)Nc1c[c][nH]n1 + isopropyl radical (C[CH]C) | 456 |
| C-N | CC([NH])=O + CC(C)c1c[c]n[nH]1 | 488 |
| C-H | CC(=O)Nc1[c]c(C(C)C)[nH]n1 + hydrogen atom ([H]) | 508 |

## CC1CN(C(N)=O)CCO1

| bond | radicals formed | bond dissociation enthalpy (kJ/mol) |
| --- | --- | --- |
| C-N | CC1C[N]CCO1 + N[C]=O | 370 |
| C-C | methyl radical ([CH3]) + NC(=O)N1C[CH]OCC1 | 375 |
| C-H | CC1CN(C(N)=O)[CH]CO1 + hydrogen atom ([H]) | 387 |
| C-H | CC1[CH]N(C(N)=O)CCO1 + hydrogen atom ([H]) | 388 |
| C-N | CC1CN([C]=O)CCO1 + amino radical ([NH2]) | 396 |
| C-H | C[C]1CN(C(N)=O)CCO1 + hydrogen atom ([H]) | 400 |
| C-H | CC1CN(C(N)=O)C[CH]O1 + hydrogen atom ([H]) | 405 |
| C-H | [CH2]C1CN(C(N)=O)CCO1 + hydrogen atom ([H]) | 430 |
| N-H | CC1CN(C([NH])=O)CCO1 + hydrogen atom ([H]) | 445 |